**Calculated deprotonation enthalpies (gas phase, 298.15 K, ±2 kJ/mol)**

CN(C)C(N)C(=O)OCN

| ion formed | atom | deprotonation enthalpy (kJ/mol) |
| --- | --- | --- |
| CN(C)[C-](N)C(=O)OCN | C | 1564 |
| CN(C)C([NH-])C(=O)OCN | N | 1601 |

C=CC(C=O)C(N)=O

| ion formed | atom | deprotonation enthalpy (kJ/mol) |
| --- | --- | --- |
| C=C[C-](C=O)C(N)=O | C | 1374 |
| C=CC(C=O)C([NH-])=O | N | 1463 |

OB(O)c1nc2nnccc2cc1C=NOCOC(F)(F)F

| ion formed | atom | deprotonation enthalpy (kJ/mol) |
| --- | --- | --- |
| [O-]B(O)c1nc2nnccc2cc1C=NOCOC(F)(F)F | O | 1431 |

COC1CCC(=O)C(C(C)C)C1

| ion formed | atom | deprotonation enthalpy (kJ/mol) |
| --- | --- | --- |
| COC1CCC(=O)[C-](C(C)C)C1 | C | 1517 |
| COC1C[CH-]C(=O)C(C(C)C)C1 | C | 1522 |

C=CCc1c(F)cc(C)c2c1NCS2

| ion formed | atom | deprotonation enthalpy (kJ/mol) |
| --- | --- | --- |
| C=CCc1c(F)cc(C)c2c1[N-]CS2 | N | 1459 |

NCc1cncc(C2CC2)c1

| ion formed | atom | deprotonation enthalpy (kJ/mol) |
| --- | --- | --- |
| [NH-]Cc1cncc(C2CC2)c1 | N | 1609 |

OCC#CCCl

| ion formed | atom | deprotonation enthalpy (kJ/mol) |
| --- | --- | --- |
| [O-]CC#CCCl | O | 1536 |

CNC1CCCOC1

| ion formed | atom | deprotonation enthalpy (kJ/mol) |
| --- | --- | --- |
| C[N-]C1CCCOC1 | N | 1621 |